Enthalpies of isomers of C10H6F3NO2, computed (gas phase, 298.15 K, machine-learned potential, ±0.7 kcal/mol)

| isomer | relative enthalpy (kcal/mol) |
| --- | --- |
| NC(=O)c1ccc2cc(C(F)(F)F)oc2c1 | 17.7 |
| CC(=O)Oc1cccc(C(F)(F)F)c1C#N | 25.9 |
| O=C(O)c1c[nH]c2cc(C(F)(F)F)ccc12 | 0.0 |
| O=C(O)c1ccc2c(C(F)(F)F)c[nH]c2c1 | 1.2 |
| NC(=O)c1cc2ccc(C(F)(F)F)cc2o1 | 13.0 |